Bond lengths and angles (calculated, gas phase, atoms numbered as in the SMILES, hydrogens last):

**CC(=O)N[C@@H]1C[C@@]23CCCC[C@@H]2CC[C@H]3CN[C@H](O)[C@H]1C**

bond	length (Å)
C1-C2	1.509
C2=O3	1.221
C2-N4	1.357
N4-C5	1.454
C5-C6	1.539
C6-C7	1.533
C7-C8	1.543
C8-C9	1.527
C9-C10	1.524
C10-C11	1.526
C11-C12	1.527
C12-C13	1.531
C13-C14	1.535
C14-C15	1.552
C15-C16	1.530
C16-N17	1.471
N17-C18	1.459
C18-O19	1.411
C18-C20	1.535
C20-C21	1.525
C20-C5	1.539
C12-C7	1.543
C15-C7	1.552
C1-H22	1.088
C1-H23	1.088
C1-H24	1.087
N4-H25	1.004
C5-H26	1.087
C6-H27	1.093
C6-H28	1.089
C8-H29	1.094
C8-H30	1.094
C9-H31	1.093
C9-H32	1.091
C10-H33	1.091
C10-H34	1.093
C11-H35	1.094
C11-H36	1.092
C12-H37	1.095
C13-H38	1.090
C13-H39	1.090
C14-H40	1.089
C14-H41	1.092
C15-H42	1.093
C16-H43	1.094
C16-H44	1.094
N17-H45	1.010
C18-H46	1.098
O19-H47	0.962
C20-H48	1.098
C21-H49	1.088
C21-H50	1.091
C21-H51	1.088

angle	value (degrees)
C1-C2-O3	121.7
C1-C2-N4	115.5
O3-C2-N4	122.9
C2-N4-C5	122.8
N4-C5-C6	109.7
N4-C5-C20	112.4
C6-C5-C20	112.4
C5-C6-C7	116.9
C6-C7-C8	107.7
C6-C7-C12	114.5
C6-C7-C15	113.9
C8-C7-C12	109.2
C8-C7-C15	107.3
C12-C7-C15	104.0

**CC[C@@H]1Cc2ncc(Sc3ccccc3NO)cc2[C@@H](C)C1**

bond	length (Å)
C1-C2	1.523
C2-C3	1.525
C3-C4	1.525
C4-C5	1.505
C5:N6	1.343
N6:C7	1.327
C7:C8	1.397
C8-S9	1.771
S9-C10	1.765
C10:C11	1.394
C11:C12	1.388
C12:C13	1.391
C13:C14	1.388
C14:C15	1.394
C15-N16	1.400
N16-O17	1.420
C8:C18	1.385
C18:C19	1.393
C19-C20	1.512
C20-C21	1.531
C20-C22	1.528
C22-C3	1.525
C19:C5	1.396
C15:C10	1.406
C1-H23	1.089
C1-H24	1.091
C1-H25	1.089
C2-H26	1.093
C2-H27	1.094
C3-H28	1.096
C4-H29	1.097
C4-H30	1.089
C7-H31	1.084
C11-H32	1.081
C12-H33	1.080
C13-H34	1.081
C14-H35	1.079
N16-H36	1.015
O17-H37	0.960
C18-H38	1.084
C20-H39	1.094
C21-H40	1.090
C21-H41	1.090
C21-H42	1.090
C22-H43	1.093
C22-H44	1.095

angle	value (degrees)
C1-C2-C3	113.9
C2-C3-C4	111.9
C2-C3-C22	111.0
C4-C3-C22	108.9
C3-C4-C5	113.7
C4-C5-N6	115.7
C4-C5-C19	122.0
N6-C5-C19	122.3
C5-N6-C7	118.7
N6-C7-C8	123.2
C7-C8-S9	117.5
C7-C8-C18	117.9
S9-C8-C18	124.6
C8-S9-C10	102.5

**O=C(c1ccnnc1)c1cc(CCO)cc(Br)n1**

bond	length (Å)
O1=C2	1.215
C2-C3	1.494
C3:C4	1.380
C4:C5	1.395
C5:N6	1.328
N6:N7	1.336
N7:C8	1.327
C2-C9	1.500
C9:C10	1.389
C10:C11	1.393
C11-C12	1.502
C12-C13	1.520
C13-O14	1.419
C11:C15	1.392
C15:C16	1.391
C16-Br17	1.892
C16:N18	1.317
C8:C3	1.400
N18:C9	1.340
C4-H19	1.078
C5-H20	1.081
C8-H21	1.081
C10-H22	1.081
C12-H23	1.090
C12-H24	1.090
C13-H25	1.092
C13-H26	1.093
O14-H27	0.958
C15-H28	1.079

angle	value (degrees)
O1-C2-C3	119.6
O1-C2-C9	119.5
C3-C2-C9	120.9
C2-C3-C4	125.9
C2-C3-C8	117.5
C4-C3-C8	116.5
C3-C4-C5	116.7
C4-C5-N6	124.2
C5-N6-N7	119.2
N6-N7-C8	119.2
N7-C8-C3	124.2
C2-C9-C10	118.6
C2-C9-N18	118.1
C10-C9-N18	123.3

**COC(=O)c1cnc(OC)nc1**

bond	length (Å)
C1-O2	1.433
O2-C3	1.341
C3=O4	1.206
C3-C5	1.477
C5:C6	1.387
C6:N7	1.332
N7:C8	1.332
C8-O9	1.328
O9-C10	1.429
C8:N11	1.338
N11:C12	1.324
C12:C5	1.396
C1-H13	1.086
C1-H14	1.083
C1-H15	1.086
C6-H16	1.082
C10-H17	1.084
C10-H18	1.087
C10-H19	1.087
C12-H20	1.081

angle	value (degrees)
C1-O2-C3	114.3
O2-C3-O4	123.7
O2-C3-C5	112.0
O4-C3-C5	124.3
C3-C5-C6	119.8
C3-C5-C12	123.9
C6-C5-C12	116.3
C5-C6-N7	122.5
C6-N7-C8	115.6
N7-C8-O9	118.8
N7-C8-N11	127.5
O9-C8-N11	113.6
C8-O9-C10	116.8
C8-N11-C12	115.5

**CN(/C=C/OC(F)(F)F)COC(F)(F)F**

bond	length (Å)
C1-N2	1.450
N2-C3	1.388
C3=C4	1.333
C4-O5	1.398
O5-C6	1.345
C6-F7	1.319
C6-F8	1.337
C6-F9	1.333
N2-C10	1.406
C10-O11	1.463
O11-C12	1.335
C12-F13	1.340
C12-F14	1.319
C12-F15	1.341
C1-H16	1.089
C1-H17	1.087
C1-H18	1.093
C3-H19	1.081
C4-H20	1.078
C10-H21	1.087
C10-H22	1.087

angle	value (degrees)
C1-N2-C3	117.3
C1-N2-C10	116.6
C3-N2-C10	116.3
N2-C3-C4	125.5
C3-C4-O5	117.7
C4-O5-C6	115.0
O5-C6-F7	108.0
O5-C6-F8	112.3
O5-C6-F9	112.6
F7-C6-F8	108.5
F7-C6-F9	108.6
F8-C6-F9	106.8
N2-C10-O11	109.3
C10-O11-C12	115.0

**CN(/C=C\OC(F)(F)F)COC(F)(F)F**

bond	length (Å)
C1-N2	1.458
N2-C3	1.388
C3=C4	1.334
C4-O5	1.395
O5-C6	1.345
C6-F7	1.320
C6-F8	1.335
C6-F9	1.332
N2-C10	1.407
C10-O11	1.465
O11-C12	1.334
C12-F13	1.341
C12-F14	1.341
C12-F15	1.320
C1-H16	1.091
C1-H17	1.087
C1-H18	1.084
C3-H19	1.081
C4-H20	1.077
C10-H21	1.087
C10-H22	1.087

angle	value (degrees)
C1-N2-C3	119.9
C1-N2-C10	115.4
C3-N2-C10	115.4
N2-C3-C4	130.6
C3-C4-O5	122.9
C4-O5-C6	115.1
O5-C6-F7	107.8
O5-C6-F8	112.3
O5-C6-F9	112.4
F7-C6-F8	108.5
F7-C6-F9	108.6
F8-C6-F9	107.0
N2-C10-O11	109.3
C10-O11-C12	115.0